Calculated geometry and vibrations of C[Si@](C/C=N/O)(CC(F)F)c1cc[nH]c1CO, C10H16F2N2O2Si (isolated molecules, Å, at the energy minimum)

33
C[Si@](C/C=N/O)(CC(F)F)c1cc[nH]c1CO
C 1.897 1.766 1.346
Si 0.840 0.624 0.316
C 1.641 -1.094 0.353
C 1.246 -1.938 -0.802
N 0.264 -2.747 -0.715
O 0.028 -3.377 -1.950
C 0.784 1.264 -1.462
C 2.120 1.615 -2.041
F 2.960 0.532 -1.989
F 2.017 1.950 -3.357
C -0.859 0.585 1.034
C -1.199 1.216 2.279
C -2.514 0.945 2.552
N -2.996 0.183 1.524
C -2.016 -0.049 0.602
C -2.304 -0.922 -0.574
O -2.468 -2.284 -0.206
H 1.948 1.415 2.378
H 2.918 1.807 0.963
H 1.496 2.781 1.359
H 2.725 -0.965 0.353
H 1.347 -1.571 1.289
H 1.765 -1.828 -1.751
H -0.801 -3.840 -1.797
H 0.162 2.162 -1.479
H 0.311 0.532 -2.121
H 2.624 2.437 -1.535
H -0.545 1.808 2.896
H -3.140 1.234 3.376
H -3.916 -0.218 1.478
H -3.241 -0.624 -1.046
H -1.510 -0.810 -1.315
H -1.584 -2.591 0.043

Frequencies (harmonic, cm-1): 34, 42, 50, 60, 66, 83, 118, 131, 152, 161, 166, 191, 194, 202, 216, 244, 263, 316, 334, 351, 373, 386, 449, 459, 487, 550, 555, 574, 637, 642, 655, 670, 701, 728, 731, 766, 776, 805, 816, 834, 866, 915, 956, 962, 972, 979, 1032, 1063, 1065, 1077, 1111, 1141, 1162, 1178, 1207, 1210, 1216, 1221, 1227, 1292, 1300, 1309, 1376, 1393, 1420, 1423, 1434, 1458, 1459, 1465, 1468, 1471, 1475, 1504, 1513, 1587, 1699, 3028, 3041, 3045, 3048, 3088, 3091, 3105, 3108, 3112, 3114, 3131, 3242, 3272, 3666, 3673, 3820
Zero-point energy: 163.2 kcal/mol
Entropy at 298.15 K (vibrations below 60 cm^-1 counted as 60): 595.3 J/(mol K)
Rotational constants (GHz): 0.495, 0.323, 0.243